Isomers of C10H11NO4S, calculated (isolated molecules, 298.15 K, ±1.1 kJ/mol):

isomer,enthalpy above the lowest of these (kJ/mol)
C[S@@](=O)CC(=O)O/N=C/Oc1ccccc1,0
C[S@@](=O)CC(=O)O/N=C\Oc1ccccc1,0